**Enthalpies of isomers (calculated, isolated molecules, 298.15 K)**

**C14H25NOS (±0.03 eV)**

isomer: enthalpy above the lowest of these (eV)
- CC[C@H]1CCCS[C@H](C(=O)CN2CCCC2)C1: 1.603
- O[C@H](C1CCNCC1)[C@H]1C[C@H]2CCC[C@@H]2CS1: 0.990
- C1CCC(CCC[C@H]2CSC[C@H]3OCN[C@H]23)C1: 1.464
- CC(=O)N[C@H]1CCCC[C@@H]1CC[C@@H]1CCCS1: 0.000
- C1CCS[C@H](O[C@H]2CCC[C@@H]3CCC[C@H]32)NC1: 1.390

**C17H30ClN3O2S (±0.015 eV)**

- C[C@H]1CCNCN1C(=O)N[C@]12SC[C@H](CO)C[C@@H]1CCCC[C@H]2Cl: 0.154
- C[C@H]1CCNCN1C(=O)N[C@@]12SC[C@H](CO)C[C@H]1CCCC[C@H]2Cl: 0.000
- C[C@H]1CCNCN1C(=O)N[C@]12SC[C@H](CO)C[C@H]1CCCC[C@@H]2Cl: 0.118
- C[C@H]1CCNCN1C(=O)N[C@@]12SC[C@H](CO)C[C@H]1CCCC[C@@H]2Cl: 0.040

**C13H21ClF3NOS (±0.013 eV)**

- CC(C)[C@]1(Cl)[C@@H]([C@H](O)[C@H]2NCCCS2)C[C@@H]1C(F)(F)F: 0.000
- CC(C)[C@]1(Cl)[C@H]([C@H](O)[C@@H]2NCCCS2)C[C@H]1C(F)(F)F: 0.128
- CC(C)[C@]1(Cl)[C@@H]([C@H](O)[C@@H]2NCCCS2)C[C@@H]1C(F)(F)F: 0.199
- CC(C)[C@]1(Cl)[C@H](C(F)(F)F)C[C@@H]1[C@@H](O)[C@H]1NCCCS1: 0.132

**C10H10OS (±0.01 eV)**

- O=CC/C=C/c1cccc(S)c1: 0.000
- O=CC/C=C\c1cccc(S)c1: 0.037

**C13H17BrN6O2 (±0.04 eV)**

- CC(C)n1cnnc1CC[C@H](C=O)c1cc(OCBr)nnn1: 0.000
- O=C(NC#CN[C@H]1C[C@@H]2NCOC[C@H]2CN1)n1cncc1Br: 0.080

**C16H26 (±0.03 eV)**

- CC(C)(C)CCCCCCc1ccccc1: 0.206
- CC(C)(C)CCc1cccc(C(C)(C)C)c1: 0.000

**C4H8O2Si (±0.007 eV)**

- CC(=O)/C=C(/O)[SiH3]: 0.161
- CC(=O)/C=C(\O)[SiH3]: 0.000

**C12H21NO2S (±0.03 eV)**

- CCO[C@]12CCC[C@@H]1SC[C@H](NC(C)=O)C2: 0.000
- OCC[N@]1[C@H]2CCC[C@]21CO[C@H]1CCCS1: 1.963
- CN[C@H]1COC[C@@H]2CSCCC[C@@]21C(C)=O: 1.310
- COC(=O)[C@H]1CCCCS[C@@H]1CN1CCC1: 1.513
- CC(C)(C)[C@H]1C[C@H](C#N)CC[C@H]1S(C)(=O)=O: 0.621